Relaxed molecules, calculated positions (Å). Atoms in no particular order

atom  x (Å)   y (Å)   z (Å)
O1    -1.383  -0.083  -0.666
H2    0.922   -4.002  1.709
H3    -2.165  2.321   0.421
C4    -0.181  0.314   -0.032
H5    -1.033  3.536   0.979
H6    -0.141  -1.881  -1.774
C7    0.886   -3.355  0.867
H8    1.887   -0.076  -0.367
C9    0.948   -0.249  -0.892
C10   -0.078  1.831   0.066
H11   -1.222  2.038   1.890
C12   0.802   -1.731  -1.250
H13   -0.041  -1.126  1.258
H14   0.890   2.067   0.510
H15   0.975   0.317   -1.823
C16   -1.191  2.463   0.890
H17   -2.103  0.189   -0.093
O18   -0.144  -0.168  1.288
H19   -0.086  2.231   -0.948
H20   1.606   -2.007  -1.933
C21   0.850   -2.631  -0.097

Bonds of each atom but hydrogen, with their lengths:
O1: C4 1.416, H17 0.960
C4: O1 1.416, C9 1.527, C10 1.524, O18 1.406
C7: H2 1.062, C21 1.206
C9: C4 1.527, H8 1.090, C12 1.532, H15 1.090
C10: C4 1.524, H14 1.091, C16 1.522, H19 1.090
C12: H6 1.089, C9 1.532, H20 1.090, C21 1.463
C16: H3 1.090, H5 1.088, C10 1.522, H11 1.087
O18: C4 1.406, H13 0.964
C21: C7 1.206, C12 1.463

Triple bond: C7#C21

SMILES: C#CCCC(O)(O)CC

Atoms in the order of the SMILES: C7, C21, C12, C9, C4, O1, O18, C10, C16

atom  x (Å)   y (Å)   z (Å)
N1    -0.182  -1.049  -0.466
H2    2.725   3.564   0.234
C3    -1.805  0.620   -1.049
C4    0.114   1.215   0.419
H5    -1.453  -0.089  0.915
C6    1.893   2.927   0.479
S7    1.332   1.777   -0.660
H8    -0.664  -1.657  -1.113
C9    -0.863  0.147   0.023
C10   1.466   -2.788  -0.075
H11   1.378   3.518   2.488
H12   -3.777  0.999   -1.677
C13   0.884   -1.583  0.151
O14   -0.036  -3.416  -1.683
C15   0.158   1.891   1.606
O16   1.571   -4.777  -1.148
H17   -1.347  0.942   -1.977
C18   1.180   2.880   1.642
H19   -0.522  1.689   2.419
H20   2.342   -3.119  0.449
H21   1.345   -0.958  0.904
H22   -3.586  0.328   0.034
N23   0.974   -3.714  -1.023
C24   -3.125  0.650   -0.891

Bonds of each atom but hydrogen, with their lengths:
N1: H8 1.010, C9 1.461, C13 1.342
C3: C9 1.503, H17 1.084, C24 1.330
C4: S7 1.722, C9 1.501, C15 1.367
C6: H2 1.076, S7 1.713, C18 1.365
S7: C4 1.722, C6 1.713
C9: N1 1.461, C3 1.503, C4 1.501, H5 1.095
C10: C13 1.357, H20 1.073, N23 1.414
C13: N1 1.342, C10 1.357, H21 1.082
O14: N23 1.243
C15: C4 1.367, C18 1.423, H19 1.079
O16: N23 1.226
C18: C6 1.365, H11 1.078, C15 1.423
N23: C10 1.414, O14 1.243, O16 1.226
C24: C3 1.330, H12 1.079, H22 1.083

Double bonds: C3=C24, C10=C13, O14=N23
Aromatic bonds: C4:S7, C4:C15, C6:S7, C6:C18, C15:C18

C9 [C@@H]: H5, N1, C4 clockwise seen from C3
C13=C10 Z: N1 and N23 on the same side

SMILES: C=C[C@@H](N/C=C\[N+](=O)[O-])c1cccs1

Atoms in the order of the SMILES: C24, C3, C9, N1, C13, C10, N23, O14, O16, C4, C15, C18, C6, S7

atom  x (Å)   y (Å)   z (Å)
H1    2.551   0.046   1.244
C2    0.020   0.437   -1.312
H3    3.252   -2.218  1.058
C4    -0.029  -1.967  0.686
H5    -2.256  3.749   -3.181
H6    0.956   -0.102  -1.267
C7    -0.066  1.597   -2.066
H8    2.122   -3.441  0.474
N9    1.313   -1.538  0.717
H10   1.007   -0.651  5.123
H11   -3.323  2.343   -1.539
N12   -1.332  3.509   -2.862
H13   0.860   0.474   1.043
H14   0.808   1.962   -2.591
H15   -2.036  -1.782  0.289
C16   -1.266  2.304   -2.157
H17   2.054   -2.909  2.169
C18   1.531   -0.287  1.439
C19   1.329   -0.405  2.892
C20   -2.382  1.811   -1.480
C21   2.230   -2.586  1.136
H22   -0.661  3.587   -3.608
C23   1.163   -0.544  4.079
C24   -2.291  0.645   -0.736
H25   -3.172  0.271   -0.229
C26   -1.070  -1.313  0.143
H27   -0.219  -2.926  1.158
C28   -1.091  -0.065  -0.622

Bonds of each atom but hydrogen, with their lengths:
C2: H6 1.081, C7 1.386, C28 1.401
C4: N9 1.409, C26 1.344, H27 1.086
C7: C2 1.386, H14 1.083, C16 1.396
N9: C4 1.409, C18 1.461, C21 1.454
N12: H5 1.007, C16 1.398, H22 1.006
C16: C7 1.396, N12 1.398, C20 1.395
C18: H1 1.091, N9 1.461, H13 1.089, C19 1.472
C19: C18 1.472, C23 1.207
C20: H11 1.083, C16 1.395, C24 1.386
C21: H3 1.089, H8 1.087, N9 1.454, H17 1.097
C23: H10 1.061, C19 1.207
C24: C20 1.386, H25 1.083, C28 1.399
C26: C4 1.344, H15 1.084, C28 1.464
C28: C2 1.401, C24 1.399, C26 1.464

Double bond: C4=C26
Triple bond: C19#C23
Aromatic bonds: C2:C7, C2:C28, C7:C16, C16:C20, C20:C24, C24:C28

C4=C26 Z: N9 and C28 on the same side

SMILES: C#CCN(C)/C=C\c1ccc(N)cc1

Atoms in the order of the SMILES: C23, C19, C18, N9, C21, C4, C26, C28, C2, C7, C16, N12, C20, C24